## Vibrations (calculated, gas phase, harmonic)

### O/N=C\[C@@]12CCSCC[C@H]1CCSC2, C10H17NOS2

Harmonic vibrations (cm^-1): 49, 70, 126, 141, 167, 194, 211, 243, 263, 294, 313, 330, 347, 368, 398, 433, 469, 493, 506, 549, 613, 632, 658, 708, 718, 785, 787, 796, 842, 877, 881, 911, 921, 933, 938, 981, 993, 1036, 1056, 1074, 1089, 1108, 1123, 1138, 1173, 1182, 1207, 1230, 1252, 1272, 1282, 1300, 1305, 1325, 1330, 1342, 1358, 1374, 1388, 1391, 1392, 1406, 1461, 1470, 1473, 1481, 1492, 1499, 1515, 1702, 3016, 3021, 3026, 3032, 3034, 3053, 3062, 3066, 3071, 3072, 3103, 3106, 3108, 3118, 3130, 3175, 3842
Zero-point energy: 695 kJ/mol
Entropy at 298.15 K (vibrations below 60 cm^-1 counted as 60): 478.6 J/(mol K)
Rotational constants (GHz): 0.762, 0.449, 0.364

### O/N=C/[C@@]12CN[C@@H](C(F)(F)F)C[C@@H]1N2, C7H10F3N3O

Harmonic vibrations (cm^-1): 48, 68, 80, 138, 165, 183, 208, 229, 286, 333, 373, 390, 402, 434, 459, 468, 489, 548, 576, 600, 666, 735, 777, 818, 851, 874, 910, 948, 952, 967, 999, 1011, 1059, 1109, 1116, 1133, 1164, 1172, 1202, 1218, 1249, 1267, 1291, 1296, 1319, 1336, 1348, 1382, 1396, 1432, 1447, 1470, 1486, 1487, 1517, 1691, 3042, 3050, 3083, 3100, 3103, 3125, 3148, 3496, 3506, 3842
Zero-point energy: 485 kJ/mol
Entropy at 298.15 K (vibrations below 60 cm^-1 counted as 60): 464.1 J/(mol K)
Rotational constants (GHz): 2.075, 0.306, 0.292